# Geometry (computed, isolated molecules, Å, at the energy minimum)

## COc1ccc([C@@H]2CC2=O)cc1, C10H10O2

Rotational constants (GHz): 2.593, 0.469, 0.411

22
C10H10O2
H -2.0837 -2.1092 2.6210
H -2.9441 -3.4750 1.8784
O 1.6178 3.7037 0.5525
H 3.2316 1.1897 -0.3879
C -0.9595 -1.4821 0.2695
H -1.8887 -0.0716 1.6108
C -2.5486 -2.4800 1.7059
C 1.2287 1.8965 -1.2126
O -1.5981 -2.6135 0.6671
C 2.7814 1.9942 -0.9545
C 0.6795 -0.5538 -1.2302
C 0.4711 0.7221 -0.6951
H -3.3599 -1.8109 1.4146
H 1.4067 -0.6885 -2.0204
H -0.6233 1.8498 0.7541
C -0.4571 0.8700 0.3260
C -1.1766 -0.2219 0.8147
C 1.8124 2.8561 -0.2698
C -0.0255 -1.6445 -0.7582
H 0.9192 2.2920 -2.1740
H 0.1293 -2.6336 -1.1645
H 3.3872 2.4104 -1.7474

## N#CC[C@@H]1CC1=O, C5H5NO

Rotational constants (GHz): 9.042, 1.386, 1.266

12
C5H5NO
C 0.0888 -0.9125 1.1615
O 2.3930 -1.3586 0.1383
H 0.2902 1.0747 -1.7708
C 1.2406 -1.0713 0.2684
H -0.5640 -1.1869 -0.9732
H -0.4716 -1.7855 1.4640
C -0.0142 0.9396 -0.7339
H 0.6817 1.5101 -0.1177
C -1.3559 1.4998 -0.5569
H 0.1079 -0.1026 1.8798
N -2.4234 1.9161 -0.4043
C 0.0269 -0.5230 -0.3553

## NC(=O)[C@@H]1CC1=O, C4H5NO2

Rotational constants (GHz): 5.100, 1.907, 1.726

12
C4H5NO2
O -0.3056 0.8486 -2.4596
N -1.0194 -1.5697 0.9962
H -0.7377 -2.3007 0.3711
C 0.4756 -0.1354 -0.2256
H 1.1369 -0.9785 -0.3769
C -0.6252 -0.2866 0.7747
H 0.6150 2.0121 0.3216
H 2.1361 1.3959 -0.5290
C 0.2266 0.7503 -1.3974
H -1.8548 -1.7031 1.5370
C 1.0735 1.3026 -0.3569
O -1.1211 0.6644 1.3448

## NC[C@@H]1CC1=O, C4H7NO

Rotational constants (GHz): 5.857, 2.908, 2.450

13
C4H7NO
C 1.0180 -0.3633 0.4457
O -2.4337 -0.1278 0.5851
H -0.1345 -1.7612 -0.8125
H -0.4328 1.3111 -1.3100
H 0.0996 0.8486 1.8142
C -1.4938 -0.1947 -0.1548
H 1.6300 1.2867 1.4872
H -1.1542 -0.0414 -2.3307
C -0.1609 -0.7542 -0.4134
H 1.2068 -1.1684 1.1633
C -0.8287 0.3053 -1.3601
N 0.7806 0.9344 1.0707
H 1.9037 -0.2752 -0.1848

## Nc1ccc([C@@H]2CC2=O)cc1, C9H9NO

Rotational constants (GHz): 3.060, 0.615, 0.534

20
C9H9NO
H 1.9629 0.6509 -0.7414
H 1.6325 -2.1469 1.0214
O 3.2967 0.3796 1.8843
H -1.8324 2.0947 -3.0281
H 0.4095 -0.0691 3.0050
H -3.1159 1.2826 -2.3554
C 0.4239 -0.4896 0.2174
C -1.3030 0.6890 -1.6644
C 1.1825 -0.7791 2.7418
H -2.8483 -0.4514 -0.7002
H 1.3430 -1.5846 3.4447
C -1.7941 -0.2066 -0.7104
C -0.9396 -0.7830 0.2164
C 0.9093 0.4048 -0.7336
C 0.0595 0.9875 -1.6650
C 1.3390 -1.1197 1.2102
H -1.3375 -1.4680 0.9541
N -2.1511 1.2251 -2.6348
C 2.3086 -0.2942 1.9370
H 0.4546 1.6779 -2.3988